Bonds broken and formed (computed, isolated molecules, 298.15 K, bond dissociation enthalpies in kJ/mol, ±2 kJ/mol)

CCc1nnno1 + OO → O + OCCc1nnno1: ΔH -262 kJ/mol
  broken: H-C in CCc1nnno1 430, O-O in OO 210
  formed: H-O in O 496, C-O in OCCc1nnno1 406

CCc1nnns1 + OO → CC(O)c1nnns1 + O: ΔH -266 kJ/mol
  broken: C-H in CCc1nnns1 369, O-O in OO 210
  formed: C-O in CC(O)c1nnns1 349, H-O in O 496

CCn1cc(F)cc1C + ClCl → CCn1cc(F)c(Cl)c1C + Cl: ΔH -111 kJ/mol
  broken: C-H in CCn1cc(F)cc1C 506, Cl-Cl in ClCl 242
  formed: C-Cl in CCn1cc(F)c(Cl)c1C 428, H-Cl in Cl 431

CCn1cc(F)cn1 + N → NF + CCn1cccn1: ΔH 184 kJ/mol
  broken: F-C in CCn1cc(F)cn1 531, N-H in N 449
  formed: F-N in NF 292, C-H in CCn1cccn1 504

CCn1ccc(C)c1 + Cl → CCCl + Cc1cc[nH]c1: ΔH 14 kJ/mol
  broken: C-N in CCn1ccc(C)c1 327, Cl-H in Cl 431
  formed: C-Cl in CCCl 354, N-H in Cc1cc[nH]c1 390